## Calculated reaction enthalpies from bond strengths (isolated molecules, 298.15 K, bond dissociation enthalpies in kcal/mol, machine-learned potential, ±0.6 kcal/mol)

C=CNC(C=C)CC(=O)O + methane (C) → propionic acid (CCC(=O)O) + C=CCNC=C: ΔH 4.6 kcal/mol
  broken: C-C in C=CNC(C=C)CC(=O)O 64.3, C-H in methane (C) 104.7
  formed: C-C in propionic acid (CCC(=O)O) 86.7, C-H in C=CCNC=C 77.7

CC(=O)OOCc1ccc(Cl)cc1 + hydrogen sulfide (S) → SCc1ccc(Cl)cc1 + peracetic acid (CC(=O)OO): ΔH -4.1 kcal/mol
  broken: C-O in CC(=O)OOCc1ccc(Cl)cc1 63.4, S-H in hydrogen sulfide (S) 90.9
  formed: C-S in SCc1ccc(Cl)cc1 61.9, O-H in peracetic acid (CC(=O)OO) 96.5